# Calculated conformers (isolated molecules, atoms numbered as in the SMILES, hydrogens last, machine-learned potential, ±0.4 kJ/mol)

## O=[N+]([O-])c1ccc(CC[C@H](Cl)CCl)cc1

conformer: shape | energy above the lowest (kJ/mol)
- 1: O1-N2-C4-C5 -179°; C6-C7-C8-C9 106°; C7-C8-C9-C10 -58°; C8-C9-C10-Cl11 -63°; C9-C10-C12-Cl13 -67° | 0.00
- 2: O1-N2-C4-C5 -178°; C6-C7-C8-C9 -82°; C7-C8-C9-C10 178°; C8-C9-C10-Cl11 -68°; C9-C10-C12-Cl13 -68° | 3.52
- 3: O1-N2-C4-C5 1°; C6-C7-C8-C9 91°; C7-C8-C9-C10 -178°; C8-C9-C10-Cl11 67°; C9-C10-C12-Cl13 -59° | 3.72
- 4: O1-N2-C4-C5 2°; C6-C7-C8-C9 -75°; C7-C8-C9-C10 -59°; C8-C9-C10-Cl11 -63°; C9-C10-C12-Cl13 57° | 5.05
- 5: O1-N2-C4-C5 -179°; C6-C7-C8-C9 101°; C7-C8-C9-C10 -59°; C8-C9-C10-Cl11 -61°; C9-C10-C12-Cl13 -172° | 6.32

## OB(O)[C@H](Cl)CCCc1ccccc1

- 1: H15-O1-B2-O3 -1°; O1-B2-O3-H16 -180°; O1-B2-C4-Cl5 -179°; B2-C4-C6-C7 -172°; C4-C6-C7-C8 -179° | 0.00
- 2: H15-O1-B2-O3 180°; O1-B2-O3-H16 0°; O1-B2-C4-Cl5 1°; B2-C4-C6-C7 -180°; C4-C6-C7-C8 57° | 0.76
- 3: H15-O1-B2-O3 176°; O1-B2-O3-H16 -1°; O1-B2-C4-Cl5 20°; B2-C4-C6-C7 -60°; C4-C6-C7-C8 -60° | 4.30
- 4: H15-O1-B2-O3 -179°; O1-B2-O3-H16 178°; O1-B2-C4-Cl5 -171°; B2-C4-C6-C7 -164°; C4-C6-C7-C8 59° | 5.50